**Effects of one substituent, calculated (isolated molecules, 298.15 K, ±2 kJ/mol)**

**Bond dissociation enthalpy**

| substituent | molecule | product | bond dissociation enthalpy (kJ/mol) |
| --- | --- | --- | --- |
| tert-butyl | C#Cc1ncccc1C(C)(C)C | C#Cc1ncc[c]c1C(C)(C)C + [H] | 461.9 |
| cyclopropyl | C#Cc1ncccc1C1CC1 | C#Cc1ncc[c]c1C1CC1 + [H] | 464.9 |
| isopropyl | C#Cc1ncccc1C(C)C | C#Cc1ncc[c]c1C(C)C + [H] | 466.6 |
| vinyl | C#Cc1ncccc1C=C | C#Cc1ncc[c]c1C=C + [H] | 467.5 |
| dimethylamino | C#Cc1ncccc1N(C)C | C#Cc1ncc[c]c1N(C)C + [H] | 467.6 |
| ethyl | C#Cc1ncccc1CC | C#Cc1ncc[c]c1CC + [H] | 469.1 |
| aminomethyl | C#Cc1ncccc1CN | C#Cc1ncc[c]c1CN + [H] | 469.2 |
| methyl | C#Cc1ncccc1C | C#Cc1ncc[c]c1C + [H] | 469.5 |
| methoxy | C#Cc1ncccc1OC | C#Cc1ncc[c]c1OC + [H] | 469.8 |
| H | 2-ethynylpyridine (C#Cc1ccccn1) | C#Cc1c[c]ccn1 + [H] | 469.8 |
| phenyl | C#Cc1ncccc1-c1ccccc1 | C#Cc1ncc[c]c1-c1ccccc1 + [H] | 471.1 |
| benzyl | C#Cc1ncccc1Cc1ccccc1 | C#Cc1ncc[c]c1Cc1ccccc1 + [H] | 471.3 |
| amino | C#Cc1ncccc1N | C#Cc1ncc[c]c1N + [H] | 472.1 |
| mercapto | C#Cc1ncccc1S | C#Cc1ncc[c]c1S + [H] | 472.3 |
| acetyl | C#Cc1ncccc1C(C)=O | C#Cc1ncc[c]c1C(C)=O + [H] | 472.6 |
| methylthio | C#Cc1ncccc1SC | C#Cc1ncc[c]c1SC + [H] | 473.0 |
| acetamido | C#Cc1ncccc1NC(C)=O | C#Cc1ncc[c]c1NC(C)=O + [H] | 473.2 |
| carboxy | C#Cc1ncccc1C(=O)O | C#Cc1ncc[c]c1C(=O)O + [H] | 473.8 |
| hydroxymethyl | C#Cc1ncccc1CO | C#Cc1ncc[c]c1CO + [H] | 474.2 |
| methoxycarbonyl | C#Cc1ncccc1C(=O)OC | C#Cc1ncc[c]c1C(=O)OC + [H] | 474.5 |
| bromo | C#Cc1ncccc1Br | C#Cc1ncc[c]c1Br + [H] | 475.1 |
| ethynyl | C#Cc1cccnc1C#C | C#Cc1[c]ccnc1C#C + [H] | 475.5 |
| trifluoromethyl | C#Cc1ncccc1C(F)(F)F | C#Cc1ncc[c]c1C(F)(F)F + [H] | 476.2 |
| chloro | C#Cc1ncccc1Cl | C#Cc1ncc[c]c1Cl + [H] | 477.3 |
| cyano | C#Cc1ncccc1C#N | C#Cc1ncc[c]c1C#N + [H] | 477.7 |
| acetoxy | C#Cc1ncccc1OC(C)=O | C#Cc1ncc[c]c1OC(C)=O + [H] | 478.9 |
| hydroxy | C#Cc1ncccc1O | C#Cc1ncc[c]c1O + [H] | 479.3 |
| formyl | C#Cc1ncccc1C=O | C#Cc1ncc[c]c1C=O + [H] | 480.1 |
| methylsulfonyl | C#Cc1ncccc1S(C)(=O)=O | C#Cc1ncc[c]c1S(C)(=O)=O + [H] | 480.8 |
| fluoro | C#Cc1ncccc1F | C#Cc1ncc[c]c1F + [H] | 481.0 |
| carbamoyl | C#Cc1ncccc1C(N)=O | C#Cc1ncc[c]c1C(N)=O + [H] | 481.2 |
| nitro | C#Cc1ncccc1[N+](=O)[O-] | C#Cc1ncc[c]c1[N+](=O)[O-] + [H] | 482.6 |

**Deprotonation enthalpy**

| substituent | molecule | product | deprotonation enthalpy (kJ/mol) |
| --- | --- | --- | --- |
| carboxy | COC(=O)CNC(=O)NCC(=O)O | COC(=O)CNC(=O)[N-]CC(=O)O | 1420.0 |
| methylsulfonyl | COC(=O)CNC(=O)NCS(C)(=O)=O | COC(=O)CNC(=O)[N-]CS(C)(=O)=O | 1421.4 |
| nitro | COC(=O)CNC(=O)NC[N+](=O)[O-] | COC(=O)CNC(=O)[N-]C[N+](=O)[O-] | 1433.8 |
| cyano | COC(=O)CNC(=O)NCC#N | COC(=O)CNC(=O)[N-]CC#N | 1434.8 |
| hydroxymethyl | COC(=O)CNC(=O)NCCO | COC(=O)CNC(=O)[N-]CCO | 1452.2 |
| carbamoyl | COC(=O)CNC(=O)NCC(N)=O | COC(=O)CNC(=O)[N-]CC(N)=O | 1453.6 |
| trifluoromethyl | COC(=O)CNC(=O)NCC(F)(F)F | COC(=O)CNC(=O)[N-]CC(F)(F)F | 1454.1 |
| acetamido | COC(=O)CNC(=O)NCNC(C)=O | COC(=O)CNC(=O)[N-]CNC(C)=O | 1457.0 |
| formyl | COC(=O)CNC(=O)NCC=O | COC(=O)CNC(=O)[N-]CC=O | 1459.9 |
| acetyl | COC(=O)CNC(=O)NCC(C)=O | COC(=O)CNC(=O)[N-]CC(C)=O | 1464.5 |
| mercapto | COC(=O)CNC(=O)NCS | COC(=O)CNC(=O)[N-]CS | 1466.0 |
| acetoxy | COC(=O)CNC(=O)NCOC(C)=O | COC(=O)CNC(=O)[N-]COC(C)=O | 1469.6 |
| methylthio | COC(=O)CNC(=O)NCSC | COC(=O)CNC(=O)[N-]CSC | 1472.1 |
| fluoro | COC(=O)CNC(=O)NCF | COC(=O)CNC(=O)[N-]CF | 1473.8 |
| phenyl | COC(=O)CNC(=O)NCc1ccccc1 | COC(=O)CNC(=O)[N-]Cc1ccccc1 | 1475.2 |
| hydroxy | COC(=O)CNC(=O)NCO | COC(=O)CNC(=O)[N-]CO | 1475.7 |
| ethynyl | C#CCNC(=O)NCC(=O)OC | C#CC[N-]C(=O)NCC(=O)OC | 1479.1 |
| benzyl | COC(=O)CNC(=O)NCCc1ccccc1 | COC(=O)CNC(=O)[N-]CCc1ccccc1 | 1484.1 |
| methoxy | COCNC(=O)NCC(=O)OC | COC[N-]C(=O)NCC(=O)OC | 1484.7 |
| isopropyl | COC(=O)CNC(=O)NCC(C)C | COC(=O)CNC(=O)[N-]CC(C)C | 1485.2 |
| methoxycarbonyl | COC(=O)CNC(=O)NCC(=O)OC | COC(=O)C[N-]C(=O)NCC(=O)OC | 1485.6 |
| aminomethyl | COC(=O)CNC(=O)NCCN | COC(=O)CNC(=O)[N-]CCN | 1488.6 |
| tert-butyl | COC(=O)CNC(=O)NCC(C)(C)C | COC(=O)CNC(=O)[N-]CC(C)(C)C | 1488.6 |
| amino | COC(=O)CNC(=O)NCN | COC(=O)CNC(=O)[N-]CN | 1489.3 |
| vinyl | C=CCNC(=O)NCC(=O)OC | C=CC[N-]C(=O)NCC(=O)OC | 1491.1 |
| ethyl | CCCNC(=O)NCC(=O)OC | CCC[N-]C(=O)NCC(=O)OC | 1493.4 |
| methyl | CCNC(=O)NCC(=O)OC | CC[N-]C(=O)NCC(=O)OC | 1495.3 |
| cyclopropyl | COC(=O)CNC(=O)NCC1CC1 | COC(=O)CNC(=O)[N-]CC1CC1 | 1496.8 |
| dimethylamino | COC(=O)CNC(=O)NCN(C)C | COC(=O)CNC(=O)[N-]CN(C)C | 1498.7 |
| H | CNC(=O)NCC(=O)OC | C[N-]C(=O)NCC(=O)OC | 1501.7 |

**Hydrogenation of the C=O bond with [H][H]**

| substituent | molecule | product | reaction enthalpy (kJ/mol) |
| --- | --- | --- | --- |
| fluoromethyl | NCCC(=O)CF | NCCC(O)CF | -79.7 |
| chloromethyl | NCCC(=O)CCl | NCCC(O)CCl | -79.6 |
| cyanomethyl | N#CCC(=O)CCN | N#CCC(O)CCN | -78.1 |
| H | NCCC=O | NCCCO | -75.5 |
| propargyl | C#CCC(=O)CCN | C#CCC(O)CCN | -69.5 |
| hydroxymethyl | NCCC(=O)CO | NCCC(O)CO | -66.9 |
| phenyl | NCCC(=O)c1ccccc1 | NCCC(O)c1ccccc1 | -57.8 |
| vinyl | C=CC(=O)CCN | C=CC(O)CCN | -56.9 |